## Deprotonation enthalpies, computed (gas phase, 298.15 K, ±2 kJ/mol)

### OCCOc1cccc(O)c1

ion formed          atom  deprotonation enthalpy (kJ/mol)
[O-]c1cccc(OCCO)c1  O     1443.1
[O-]CCOc1cccc(O)c1  O     1547.2

### O=C(OC(C=NO)Oc1nc(C(F)F)c[nH]1)c1nnns1

ion formed                                 atom  deprotonation enthalpy (kJ/mol)
O=C(OC(C=NO)Oc1nc(C(F)F)c[n-]1)c1nnns1     N     1344.5
O=C(OC(C=N[O-])Oc1nc(C(F)F)c[nH]1)c1nnns1  O     1402.3

### CC(=O)NCC(N)CC=O

ion formed             atom  deprotonation enthalpy (kJ/mol)
CC(=O)NCC(N)[CH-]C=O   C     1445.1
CC(=O)[N-]CC(N)CC=O    N     1471.7
[CH2-]C(=O)NCC(N)CC=O  C     1545.9
CC(=O)NCC([NH-])CC=O   N     1556.1

### C#CC(Cl)Cl

ion formed     atom  deprotonation enthalpy (kJ/mol)
[C-]#CC(Cl)Cl  C     1507.4

### CC(=O)C(CCC(C)(C)C)CC1CC1

ion formed                      atom  deprotonation enthalpy (kJ/mol)
[CH2-]C(=O)C(CCC(C)(C)C)CC1CC1  C     1519.4
CC(=O)[C-](CCC(C)(C)C)CC1CC1    C     1533.9

### S=C(S)CCl

ion formed    atom  deprotonation enthalpy (kJ/mol)
S=C([S-])CCl  S     1349.8